Computed bond dissociation enthalpies (isolated molecules, 298.15 K, some bonds left out, ±0.02 eV)

C=CC=CC(OC=C)S(C)=O

| bond | radicals formed | bond dissociation enthalpy (eV) |
| --- | --- | --- |
| C-S | C=CC=C[CH]OC=C + C[S]=O | 1.359 |
| C-O | C=CC=C[CH]S(C)=O + C=C[O] | 1.923 |
| C-S | C=CC=CC(OC=C)[S]=O + [CH3] | 2.398 |
| C-H | C=CC=C[C](OC=C)S(C)=O + [H] | 3.424 |
| C-C | [CH]=CC=C + C=CO[CH]S(C)=O | 4.380 |
| C-H | C=[C]C=CC(OC=C)S(C)=O + [H] | 4.390 |
| C-H | [CH2]S(=O)C(C=CC=C)OC=C + [H] | 4.399 |
| C-H | C=C[C]=CC(OC=C)S(C)=O + [H] | 4.447 |
| C-H | C=CC=[C]C(OC=C)S(C)=O + [H] | 4.766 |
| C-H | C=[C]OC(C=CC=C)S(C)=O + [H] | 4.782 |
| C-H | [CH]=CC=CC(OC=C)S(C)=O + [H] | 4.853 |
| C-H | [CH]=COC(C=CC=C)S(C)=O + [H] | 4.933 |
| C-C | [CH]=C + [CH]=CC(OC=C)S(C)=O | 5.082 |

C=CC=CC(OC=C)[Si](C)(C)C

| bond | radicals formed | bond dissociation enthalpy (eV) |
| --- | --- | --- |
| C-O | C=CC=C[CH][Si](C)(C)C + C=C[O] | 1.914 |
| C-Si | C=CC=C[CH]OC=C + C[Si](C)C | 2.908 |
| C-H | C=CC=C[C](OC=C)[Si](C)(C)C + [H] | 3.336 |
| C-O | C=CC=CC([O])[Si](C)(C)C + [CH]=C | 3.828 |
| C-Si | C=CC=CC(OC=C)[Si](C)C + [CH3] | 4.043 |
| C-C | [CH]=CC=C + C=CO[CH][Si](C)(C)C | 4.161 |
| C-H | C=[C]C=CC(OC=C)[Si](C)(C)C + [H] | 4.315 |
| C-H | [CH2][Si](C)(C)C(C=CC=C)OC=C + [H] | 4.382 |
| C-H | C=C[C]=CC(OC=C)[Si](C)(C)C + [H] | 4.452 |
| C-H | C=CC=[C]C(OC=C)[Si](C)(C)C + [H] | 4.731 |
| C-H | C=[C]OC(C=CC=C)[Si](C)(C)C + [H] | 4.739 |
| C-H | [CH]=CC=CC(OC=C)[Si](C)(C)C + [H] | 4.852 |
| C-H | [CH]=COC(C=CC=C)[Si](C)(C)C + [H] | 4.929 |
| C-C | [CH]=C + [CH]=CC(OC=C)[Si](C)(C)C | 5.060 |

C=CCC(C=Cc1ccc(OC)cc1)OC=C

| bond | radicals formed | bond dissociation enthalpy (eV) |
| --- | --- | --- |
| C-O | C=CC[CH]C=Cc1ccc(OC)cc1 + C=C[O] | 2.053 |
| C-C | [CH2]C=C + C=CO[CH]C=Cc1ccc(OC)cc1 | 2.361 |
| C-O | C=CCC(C=Cc1ccc([O])cc1)OC=C + [CH3] | 2.642 |
| C-H | C=CC[C](C=Cc1ccc(OC)cc1)OC=C + [H] | 3.406 |
| C-H | C=C[CH]C(C=Cc1ccc(OC)cc1)OC=C + [H] | 3.779 |
| C-H | [CH2]Oc1ccc(C=CC(CC=C)OC=C)cc1 + [H] | 4.227 |
| C-C | C=CC[CH]OC=C + [CH]=Cc1ccc(OC)cc1 | 4.250 |
| C-O | C=CCC([O])C=Cc1ccc(OC)cc1 + [CH]=C | 4.361 |
| C-C | [CH]=C + [CH2]C(C=Cc1ccc(OC)cc1)OC=C | 4.371 |
| C-O | C=CCC(C=Cc1cc[c]cc1)OC=C + C[O] | 4.395 |
| C-H | C=CCC(C=[C]c1ccc(OC)cc1)OC=C + [H] | 4.463 |
| C-H | C=[C]CC(C=Cc1ccc(OC)cc1)OC=C + [H] | 4.661 |
| C-H | C=[C]OC(C=Cc1ccc(OC)cc1)CC=C + [H] | 4.719 |
| C-H | C=CCC([C]=Cc1ccc(OC)cc1)OC=C + [H] | 4.726 |
| C-H | [CH]=CCC(C=Cc1ccc(OC)cc1)OC=C + [H] | 4.819 |
| C-H | C=CCC(C=Cc1[c]cc(OC)cc1)OC=C + [H] | 4.826 |
| C-H | C=CCC(C=Cc1c[c]c(OC)cc1)OC=C + [H] | 4.894 |
| C-H | [CH]=COC(C=Cc1ccc(OC)cc1)CC=C + [H] | 4.894 |
| C-C | [CH]=CC(CC=C)OC=C + COc1cc[c]cc1 | 5.095 |

C=CCC=CC(CF)OC=C

| bond | radicals formed | bond dissociation enthalpy (eV) |
| --- | --- | --- |
| C-O | C=CCC=C[CH]CF + C=C[O] | 2.310 |
| C-C | C=CCC=C[CH]OC=C + [CH2]F | 3.276 |
| C-H | C=C[CH]C=CC(CF)OC=C + [H] | 3.384 |
| C-H | C=CCC=C[C](CF)OC=C + [H] | 3.689 |
| C-C | [CH]=C + [CH2]C=CC(CF)OC=C | 3.748 |
| C-C | [CH2]C=C + [CH]=CC(CF)OC=C | 3.801 |
| C-C | [CH]=CCC=C + C=CO[CH]CF | 4.265 |
| C-H | C=CCC=CC([CH]F)OC=C + [H] | 4.367 |
| C-O | C=CCC=CC([O])CF + [CH]=C | 4.461 |
| C-H | C=[C]CC=CC(CF)OC=C + [H] | 4.682 |
| C-H | C=CC[C]=CC(CF)OC=C + [H] | 4.726 |
| C-H | C=CCC=[C]C(CF)OC=C + [H] | 4.760 |
| C-H | C=[C]OC(C=CCC=C)CF + [H] | 4.786 |
| C-H | [CH]=CCC=CC(CF)OC=C + [H] | 4.834 |
| C-H | [CH]=COC(C=CCC=C)CF + [H] | 4.900 |
| C-F | [CH2]C(C=CCC=C)OC=C + [F] | 4.913 |